**Computed conformers (isolated molecules, atoms numbered as in the SMILES, hydrogens last, from a machine-learned potential, ±0.1 kcal/mol)**

**N#CCC(=C=O)B(O)O**

conformer	shape	ΔE (kcal/mol)
1	C2-C3-C4-C5 -138°; C3-C4-B7-O8 -13°; C4-B7-O8-H12 -11°; C4-B7-O9-H13 175°	0.00
2	C2-C3-C4-C5 101°; C3-C4-B7-O8 176°; C4-B7-O8-H12 -2°; C4-B7-O9-H13 179°	1.30
3	C2-C3-C4-C5 100°; C3-C4-B7-O8 177°; C4-B7-O8-H12 179°; C4-B7-O9-H13 178°	2.35

**N#CCC(=C=O)C(=O)O**

conformer	shape	ΔE (kcal/mol)
1	C2-C3-C4-C5 -95°; C3-C4-C7-O8 2°; C4-C7-O9-H12 -180°	0.00
2	C2-C3-C4-C5 -103°; C3-C4-C7-O8 -178°; C4-C7-O9-H12 -179°	1.53
3	C2-C3-C4-C5 94°; C3-C4-C7-O8 -7°; C4-C7-O9-H12 -8°	7.95